# Calculated enthalpies of homolysis (gas phase, 298.15 K, machine-learned potential, ±2 kJ/mol)

## COC(CN)NC(=O)c1ccccc1

{"bond": "C-C", "radicals_formed": "CO[CH]NC(=O)c1ccccc1 + [CH2]N", "enthalpy_of_homolysis_kj_per_mol": 345.5}
{"bond": "C-O", "radicals_formed": "methyl radical ([CH3]) + NCC([O])NC(=O)c1ccccc1", "enthalpy_of_homolysis_kj_per_mol": 352.9}
{"bond": "C-O", "radicals_formed": "methoxy radical (C[O]) + NC[CH]NC(=O)c1ccccc1", "enthalpy_of_homolysis_kj_per_mol": 354.1}
{"bond": "C-N", "radicals_formed": "[CH2]C(NC(=O)c1ccccc1)OC + amino radical ([NH2])", "enthalpy_of_homolysis_kj_per_mol": 376.9}
{"bond": "C-H", "radicals_formed": "COC([CH]N)NC(=O)c1ccccc1 + hydrogen atom ([H])", "enthalpy_of_homolysis_kj_per_mol": 394.4}
{"bond": "C-H", "radicals_formed": "[CH2]OC(CN)NC(=O)c1ccccc1 + hydrogen atom ([H])", "enthalpy_of_homolysis_kj_per_mol": 406.0}
{"bond": "C-N", "radicals_formed": "CO[CH]CN + [NH]C(=O)c1ccccc1", "enthalpy_of_homolysis_kj_per_mol": 410.9}
{"bond": "C-H", "radicals_formed": "CO[C](CN)NC(=O)c1ccccc1 + hydrogen atom ([H])", "enthalpy_of_homolysis_kj_per_mol": 414.0}
{"bond": "C-N", "radicals_formed": "COC([NH])CN + O=[C]c1ccccc1", "enthalpy_of_homolysis_kj_per_mol": 416.4}
{"bond": "C-C", "radicals_formed": "COC(CN)N[C]=O + phenyl radical ([c]1ccccc1)", "enthalpy_of_homolysis_kj_per_mol": 423.2}
{"bond": "N-H", "radicals_formed": "COC(C[NH])NC(=O)c1ccccc1 + hydrogen atom ([H])", "enthalpy_of_homolysis_kj_per_mol": 426.1}
{"bond": "N-H", "radicals_formed": "COC(CN)[N]C(=O)c1ccccc1 + hydrogen atom ([H])", "enthalpy_of_homolysis_kj_per_mol": 455.8}
{"bond": "C-H", "radicals_formed": "COC(CN)NC(=O)c1c[c]ccc1 + hydrogen atom ([H])", "enthalpy_of_homolysis_kj_per_mol": 471.6}
{"bond": "C-H", "radicals_formed": "COC(CN)NC(=O)c1cc[c]cc1 + hydrogen atom ([H])", "enthalpy_of_homolysis_kj_per_mol": 472.0}
{"bond": "C-H", "radicals_formed": "COC(CN)NC(=O)c1[c]cccc1 + hydrogen atom ([H])", "enthalpy_of_homolysis_kj_per_mol": 472.5}

## NC(=O)c1ccc(F)nc1

{"bond": "C-N", "radicals_formed": "amino radical ([NH2]) + O=[C]c1ccc(F)nc1", "enthalpy_of_homolysis_kj_per_mol": 413.2}
{"bond": "C-C", "radicals_formed": "N[C]=O + Fc1cc[c]cn1", "enthalpy_of_homolysis_kj_per_mol": 426.8}
{"bond": "C-H", "radicals_formed": "NC(=O)c1[c]nc(F)cc1 + hydrogen atom ([H])", "enthalpy_of_homolysis_kj_per_mol": 444.7}
{"bond": "N-H", "radicals_formed": "[NH]C(=O)c1ccc(F)nc1 + hydrogen atom ([H])", "enthalpy_of_homolysis_kj_per_mol": 464.3}
{"bond": "C-H", "radicals_formed": "NC(=O)c1[c]cc(F)nc1 + hydrogen atom ([H])", "enthalpy_of_homolysis_kj_per_mol": 468.4}
{"bond": "C-H", "radicals_formed": "NC(=O)c1c[c]c(F)nc1 + hydrogen atom ([H])", "enthalpy_of_homolysis_kj_per_mol": 482.4}
{"bond": "C-F", "radicals_formed": "NC(=O)c1cc[c]nc1 + fluorine atom ([F])", "enthalpy_of_homolysis_kj_per_mol": 529.8}

## NS(=O)(=O)C1CCC(CCO)C1Nc1nc(C(=O)CBr)n[nH]1

{"bond": "C-Br", "radicals_formed": "[CH2]C(=O)c1n[nH]c(NC2C(CCO)CCC2S(N)(=O)=O)n1 + bromine atom ([Br])", "enthalpy_of_homolysis_kj_per_mol": 265.3}
{"bond": "C-S", "radicals_formed": "N[S](=O)=O + O=C(CBr)c1n[nH]c(NC2[CH]CCC2CCO)n1", "enthalpy_of_homolysis_kj_per_mol": 320.6}
{"bond": "C-N", "radicals_formed": "NS(=O)(=O)C1[CH]C(CCO)CC1 + [NH]c1nc(C(=O)CBr)n[nH]1", "enthalpy_of_homolysis_kj_per_mol": 323.5}
{"bond": "N-S", "radicals_formed": "amino radical ([NH2]) + O=C(CBr)c1n[nH]c(NC2C(CCO)CCC2[S](=O)=O)n1", "enthalpy_of_homolysis_kj_per_mol": 331.1}
{"bond": "C-C", "radicals_formed": "NS(=O)(=O)C1CCC(CCO)C1Nc1nc([C]=O)n[nH]1 + [CH2]Br", "enthalpy_of_homolysis_kj_per_mol": 352.0}
{"bond": "C-C", "radicals_formed": "[CH2]C1CCC(S(N)(=O)=O)C1Nc1nc(C(=O)CBr)n[nH]1 + [CH2]O", "enthalpy_of_homolysis_kj_per_mol": 372.2}
{"bond": "C-H", "radicals_formed": "NS(=O)(=O)C1CCC(CCO)C1Nc1nc(C(=O)[CH]Br)n[nH]1 + hydrogen atom ([H])", "enthalpy_of_homolysis_kj_per_mol": 375.0}
{"bond": "C-C", "radicals_formed": "NS(=O)(=O)C1CC[CH]C1Nc1nc(C(=O)CBr)n[nH]1 + [CH2]CO", "enthalpy_of_homolysis_kj_per_mol": 382.0}
{"bond": "N-H", "radicals_formed": "NS(=O)(=O)C1CCC(CCO)C1[N]c1nc(C(=O)CBr)n[nH]1 + hydrogen atom ([H])", "enthalpy_of_homolysis_kj_per_mol": 383.0}
{"bond": "C-H", "radicals_formed": "NS(=O)(=O)C1CCC(CCO)[C]1Nc1nc(C(=O)CBr)n[nH]1 + hydrogen atom ([H])", "enthalpy_of_homolysis_kj_per_mol": 384.8}
{"bond": "C-H", "radicals_formed": "NS(=O)(=O)C1CC[C](CCO)C1Nc1nc(C(=O)CBr)n[nH]1 + hydrogen atom ([H])", "enthalpy_of_homolysis_kj_per_mol": 396.8}
{"bond": "C-O", "radicals_formed": "[CH2]CC1CCC(S(N)(=O)=O)C1Nc1nc(C(=O)CBr)n[nH]1 + hydroxyl radical ([OH])", "enthalpy_of_homolysis_kj_per_mol": 397.1}
{"bond": "N-H", "radicals_formed": "NS(=O)(=O)C1CCC(CCO)C1NC1=NC(C(=O)CBr)=N[N]1 + hydrogen atom ([H])", "enthalpy_of_homolysis_kj_per_mol": 397.5}
{"bond": "C-H", "radicals_formed": "NS(=O)(=O)[C]1CCC(CCO)C1Nc1nc(C(=O)CBr)n[nH]1 + hydrogen atom ([H])", "enthalpy_of_homolysis_kj_per_mol": 402.2}
{"bond": "C-H", "radicals_formed": "NS(=O)(=O)C1CCC(C[CH]O)C1Nc1nc(C(=O)CBr)n[nH]1 + hydrogen atom ([H])", "enthalpy_of_homolysis_kj_per_mol": 409.5}
{"bond": "C-H", "radicals_formed": "NS(=O)(=O)C1[CH]CC(CCO)C1Nc1nc(C(=O)CBr)n[nH]1 + hydrogen atom ([H])", "enthalpy_of_homolysis_kj_per_mol": 411.4}
{"bond": "C-H", "radicals_formed": "NS(=O)(=O)C1C[CH]C(CCO)C1Nc1nc(C(=O)CBr)n[nH]1 + hydrogen atom ([H])", "enthalpy_of_homolysis_kj_per_mol": 420.0}
{"bond": "C-H", "radicals_formed": "NS(=O)(=O)C1CCC([CH]CO)C1Nc1nc(C(=O)CBr)n[nH]1 + hydrogen atom ([H])", "enthalpy_of_homolysis_kj_per_mol": 423.0}
{"bond": "C-C", "radicals_formed": "NS(=O)(=O)C1CCC(CCO)C1Nc1n[c]n[nH]1 + O=[C]CBr", "enthalpy_of_homolysis_kj_per_mol": 430.8}
{"bond": "O-H", "radicals_formed": "NS(=O)(=O)C1CCC(CC[O])C1Nc1nc(C(=O)CBr)n[nH]1 + hydrogen atom ([H])", "enthalpy_of_homolysis_kj_per_mol": 447.8}
{"bond": "N-H", "radicals_formed": "[NH]S(=O)(=O)C1CCC(CCO)C1Nc1nc(C(=O)CBr)n[nH]1 + hydrogen atom ([H])", "enthalpy_of_homolysis_kj_per_mol": 461.0}
{"bond": "C-N", "radicals_formed": "[NH]C1C(CCO)CCC1S(N)(=O)=O + O=C(CBr)c1n[c][nH]n1", "enthalpy_of_homolysis_kj_per_mol": 486.9}

## NCCSCCc1ccccc1

{"bond": "C-C", "radicals_formed": "[CH2]SCCN + benzyl radical ([CH2]c1ccccc1)", "enthalpy_of_homolysis_kj_per_mol": 296.5}
{"bond": "C-S", "radicals_formed": "NCC[S] + [CH2]Cc1ccccc1", "enthalpy_of_homolysis_kj_per_mol": 312.4}
{"bond": "C-S", "radicals_formed": "[CH2]CN + [S]CCc1ccccc1", "enthalpy_of_homolysis_kj_per_mol": 315.0}
{"bond": "C-C", "radicals_formed": "[CH2]N + [CH2]SCCc1ccccc1", "enthalpy_of_homolysis_kj_per_mol": 317.9}
{"bond": "C-N", "radicals_formed": "amino radical ([NH2]) + [CH2]CSCCc1ccccc1", "enthalpy_of_homolysis_kj_per_mol": 357.4}
{"bond": "C-H", "radicals_formed": "NCCSC[CH]c1ccccc1 + hydrogen atom ([H])", "enthalpy_of_homolysis_kj_per_mol": 368.0}
{"bond": "C-H", "radicals_formed": "N[CH]CSCCc1ccccc1 + hydrogen atom ([H])", "enthalpy_of_homolysis_kj_per_mol": 374.5}
{"bond": "C-H", "radicals_formed": "NCCS[CH]Cc1ccccc1 + hydrogen atom ([H])", "enthalpy_of_homolysis_kj_per_mol": 386.8}
{"bond": "C-H", "radicals_formed": "NC[CH]SCCc1ccccc1 + hydrogen atom ([H])", "enthalpy_of_homolysis_kj_per_mol": 389.5}
{"bond": "N-H", "radicals_formed": "[NH]CCSCCc1ccccc1 + hydrogen atom ([H])", "enthalpy_of_homolysis_kj_per_mol": 425.5}
{"bond": "C-C", "radicals_formed": "[CH2]CSCCN + phenyl radical ([c]1ccccc1)", "enthalpy_of_homolysis_kj_per_mol": 433.2}
{"bond": "C-H", "radicals_formed": "NCCSCCc1c[c]ccc1 + hydrogen atom ([H])", "enthalpy_of_homolysis_kj_per_mol": 471.4}
{"bond": "C-H", "radicals_formed": "NCCSCCc1cc[c]cc1 + hydrogen atom ([H])", "enthalpy_of_homolysis_kj_per_mol": 472.4}
{"bond": "C-H", "radicals_formed": "NCCSCCc1[c]cccc1 + hydrogen atom ([H])", "enthalpy_of_homolysis_kj_per_mol": 472.6}

## FC(F)C1=CCC1

{"bond": "C-H", "radicals_formed": "FC(F)C1=C[CH]C1 + hydrogen atom ([H])", "enthalpy_of_homolysis_kj_per_mol": 381.7}
{"bond": "C-H", "radicals_formed": "FC(F)C1=CC[CH]1 + hydrogen atom ([H])", "enthalpy_of_homolysis_kj_per_mol": 390.1}
{"bond": "C-H", "radicals_formed": "F[C](F)C1=CCC1 + hydrogen atom ([H])", "enthalpy_of_homolysis_kj_per_mol": 423.4}
{"bond": "C-F", "radicals_formed": "fluorine atom ([F]) + F[CH]C1=CCC1", "enthalpy_of_homolysis_kj_per_mol": 440.0}
{"bond": "C-C", "radicals_formed": "F[CH]F + [C]1=CCC1", "enthalpy_of_homolysis_kj_per_mol": 445.8}
{"bond": "C-H", "radicals_formed": "FC(F)C1=[C]CC1 + hydrogen atom ([H])", "enthalpy_of_homolysis_kj_per_mol": 469.0}